## Calculated electron affinities of radicals (gas phase, 298.15 K, from a machine-learned potential, ±2 kJ/mol)

radical	anion	electron affinity (kJ/mol)
CC(=O)N[C](N)C(=O)OCS(C)(=O)=O	CC(=O)N[C-](N)C(=O)OCS(C)(=O)=O	188.1
[CH2]C(=O)NC(N)C(=O)OCS(C)(=O)=O	[CH2-]C(=O)NC(N)C(=O)OCS(C)(=O)=O	212.2
CC1NC([O])CCS1	CC1NC([O-])CCS1	230.5
CC(=O)NC([NH])C(=O)OCS(C)(=O)=O	CC(=O)NC([NH-])C(=O)OCS(C)(=O)=O	238.3
CC(=O)NC(N)C(=O)O[CH]S(C)(=O)=O	CC(=O)NC(N)C(=O)O[CH-]S(C)(=O)=O	253.7
[CH2]S(=O)(=O)COC(=O)C(N)NC(C)=O	[CH2-]S(=O)(=O)COC(=O)C(N)NC(C)=O	296.6
CC(=O)[N]C(N)C(=O)OCS(C)(=O)=O	CC(=O)[N-]C(N)C(=O)OCS(C)(=O)=O	354.7